Clusters of 10 molecules of water (from a machine-learned potential, ±0.005 eV), computed:

hydrogen bonds	shape	relative energy (eV)
15	round	0.00
15	round	0.01
15	round	0.03
15	round	0.06
15	compact	0.06
15	compact	0.09
15	compact	0.17
16	compact	0.22
14	compact	0.24
14	compact	0.24
16	compact	0.26
14	compact	0.29

Lowest (Å):
O -0.799 2.035 1.502
O -0.500 -2.320 1.821
O -2.261 -0.375 1.452
O 1.824 1.526 1.495
O 2.065 -1.294 1.838
H -1.339 1.241 1.363
H -0.969 2.291 2.419
H 0.417 -2.003 1.709
H -0.566 -2.516 2.763
H -1.618 -1.125 1.495
H -2.932 -0.630 0.819
H 2.286 2.064 0.852
H 0.866 1.733 1.395
H 2.221 -1.315 2.790
H 2.059 -0.353 1.612
O 1.682 1.589 4.321
O -0.670 -2.171 4.729
O 1.901 -1.219 4.744
O -0.886 2.317 4.350
O -2.286 -0.122 4.270
H 1.805 0.657 4.554
H 1.917 1.645 3.383
H -1.288 -1.405 4.631
H -1.087 -2.771 5.348
H 1.017 -1.618 4.855
H 2.462 -1.613 5.412
H -1.035 3.076 4.914
H 0.070 2.090 4.432
H -2.476 -0.160 3.321
H -1.880 0.748 4.409

* * *

Clusters of 3 molecules of hydrogen sulfide (machine-learned potential, ±0.005 eV):

hydrogen bonds  shape      relative energy (eV)
3               flattened  0.00
3               flattened  0.01
2               flattened  0.02
1               flattened  0.04
3               flattened  0.06
3               flattened  0.07
2               flattened  0.08
0               flattened  0.09

Lowest (Å):
S 2.108 0.781 1.015
S -0.059 -2.296 -0.561
S -1.699 1.431 -0.303
H 2.722 1.151 -0.112
H 1.691 -0.374 0.478
H -0.881 -1.239 -0.515
H -0.438 -2.715 0.651
H -0.469 1.494 0.226
H -2.276 1.379 0.901

* * *

Clusters of 4 molecules of water (machine-learned potential, ±0.5 kJ/mol):

hydrogen bonds,shape,relative energy (kJ/mol)
4,flattened,0
4,flattened,4
5,compact,20
4,long,27
4,compact,28
4,long,28
4,long,29
4,compact,30
4,long,43

Lowest (Å):
atom,x,y,z
O,0.847,0.477,-1.636
O,-1.471,1.179,-0.344
O,-0.839,-0.531,1.706
O,1.455,-1.269,0.393
H,1.360,1.262,-1.827
H,-0.006,0.800,-1.290
H,-1.361,0.624,0.451
H,-2.342,0.975,-0.683
H,-0.007,-0.886,1.342
H,-0.629,-0.243,2.594
H,1.366,-0.686,-0.384
H,1.585,-2.150,0.041

* * *

Clusters of water, the lowest found of each size (machine-learned potential, ±0.5 kJ/mol):

| molecules | hydrogen bonds | binding energy per molecule (kJ/mol) |
| --- | --- | --- |
| 2 | 1 | 10.5 |
| 3 | 3 | 22.1 |
| 4 | 4 | 28.8 |
| 5 | 5 | 30.2 |
| 6 | 9 | 32.3 |
| 7 | 10 | 34.4 |
| 8 | 12 | 38.1 |
| 9 | 13 | 38.2 |
| 10 | 15 | 39.2 |
| 11 | 17 | 39.1 |
| 12 | 20 | 41.0 |
| 16 | 28 | 42.6 |
| 20 | 34 | 43.7 |